**Bonds broken and formed (calculated, gas phase, 298.15 K, bond dissociation enthalpies in kcal/mol, ±0.5 kcal/mol)**

CN(C)CNS(=O)(=O)c1cccc(C(C)(C)C)c1 + methane (C) → CCNS(=O)(=O)c1cccc(C(C)(C)C)c1 + dimethylamine (CNC)
Broken: C-N in CN(C)CNS(=O)(=O)c1cccc(C(C)(C)C)c1 77.6, C-H in methane (C) 104.7
Formed: C-C in CCNS(=O)(=O)c1cccc(C(C)(C)C)c1 85.8, N-H in dimethylamine (CNC) 93.8
ΔH = 182.3 - 179.6 = 2.7 kcal/mol

Cc1ccc(NN)cc1 + hydrogen fluoride (F) → Cc1ccc(NN)c(F)c1 + hydrogen ([H][H])
Broken: C-H in Cc1ccc(NN)cc1 112.6, F-H in hydrogen fluoride (F) 136.3
Formed: C-F in Cc1ccc(NN)c(F)c1 125.8, H-H in hydrogen ([H][H]) 104.1
ΔH = 248.9 - 229.9 = 19.0 kcal/mol

O=C(OCF)OC[N+](=O)[O-] + hydrogen chloride (Cl) → O=C(OCF)OC(Cl)[N+](=O)[O-] + hydrogen ([H][H])
Broken: C-H in O=C(OCF)OC[N+](=O)[O-] 100.8, Cl-H in hydrogen chloride (Cl) 103.0
Formed: C-Cl in O=C(OCF)OC(Cl)[N+](=O)[O-] 77.7, H-H in hydrogen ([H][H]) 104.1
ΔH = 203.8 - 181.8 = 22.0 kcal/mol